Computed vibrations (isolated molecules, harmonic)

**CC(C)/C=C/[C@H](C=O)C1CC1, C10H16O**

Vibrational wavenumbers, cm⁻¹: 27, 51, 62, 88, 103, 151, 168, 229, 245, 269, 284, 298, 362, 403, 446, 475, 532, 683, 772, 826, 839, 847, 878, 910, 932, 952, 966, 974, 975, 997, 1044, 1052, 1074, 1114, 1133, 1136, 1163, 1199, 1200, 1216, 1225, 1244, 1291, 1302, 1326, 1347, 1386, 1401, 1406, 1420, 1441, 1476, 1494, 1497, 1509, 1517, 1521, 1712, 1778, 2918, 3018, 3029, 3030, 3038, 3101, 3106, 3111, 3117, 3119, 3134, 3140, 3146, 3178, 3228, 3241
Zero-point energy: 622.2 kJ/mol
Entropy at 298.15 K (vibrations below 60 cm^-1 counted as 60): 472.3 J/(mol K)
Rotational constants (GHz): 1.724, 0.533, 0.429

**CC(C)/C=C/[C@H](C=O)[C@H]1CO1, C9H14O2**

Vibrational wavenumbers, cm⁻¹: 22, 55, 70, 79, 102, 148, 183, 228, 232, 270, 300, 331, 377, 433, 436, 490, 586, 707, 785, 848, 852, 870, 919, 932, 950, 974, 976, 1004, 1048, 1057, 1104, 1136, 1137, 1166, 1176, 1193, 1204, 1243, 1291, 1294, 1326, 1328, 1348, 1390, 1401, 1414, 1420, 1441, 1494, 1497, 1509, 1516, 1531, 1715, 1781, 2929, 3010, 3029, 3030, 3041, 3101, 3105, 3110, 3112, 3117, 3119, 3157, 3161, 3209
Zero-point energy: 559.6 kJ/mol
Entropy at 298.15 K (vibrations below 60 cm^-1 counted as 60): 467.8 J/(mol K)
Rotational constants (GHz): 1.695, 0.573, 0.456

**CC(C)/C=C/[C@H](C=O)[C@@H]1CO1, C9H14O2**

Vibrational wavenumbers, cm⁻¹: 27, 48, 62, 85, 102, 150, 173, 227, 246, 270, 291, 302, 368, 408, 453, 470, 547, 705, 831, 844, 867, 876, 913, 932, 951, 974, 975, 999, 1032, 1085, 1110, 1136, 1152, 1162, 1172, 1194, 1206, 1232, 1290, 1298, 1302, 1328, 1347, 1389, 1401, 1410, 1420, 1462, 1494, 1497, 1509, 1517, 1537, 1712, 1780, 2930, 3030, 3031, 3038, 3055, 3102, 3107, 3111, 3114, 3119, 3121, 3138, 3156, 3207
Zero-point energy: 559.4 kJ/mol
Entropy at 298.15 K (vibrations below 60 cm^-1 counted as 60): 470.1 J/(mol K)
Rotational constants (GHz): 1.762, 0.527, 0.428

**CC(C)/C=C\[C@H](C=O)[C@H]1CO1, C9H14O2**

Vibrational wavenumbers, cm⁻¹: 6, 21, 56, 81, 128, 146, 214, 231, 235, 260, 330, 349, 375, 411, 469, 548, 589, 649, 784, 794, 840, 881, 932, 948, 953, 977, 998, 1009, 1020, 1087, 1107, 1132, 1137, 1167, 1180, 1183, 1199, 1248, 1272, 1290, 1317, 1344, 1355, 1401, 1411, 1418, 1431, 1446, 1494, 1497, 1509, 1517, 1531, 1705, 1775, 2942, 3028, 3030, 3062, 3094, 3102, 3109, 3114, 3118, 3120, 3123, 3131, 3166, 3215
Zero-point energy: 560.7 kJ/mol
Entropy at 298.15 K (vibrations below 60 cm^-1 counted as 60): 464.0 J/(mol K)
Rotational constants (GHz): 1.537, 0.659, 0.516

**CC(C)/C=C/C(C=O)C=O, C8H12O2**

Vibrational wavenumbers, cm⁻¹: 32, 53, 57, 92, 110, 153, 229, 248, 251, 286, 312, 349, 426, 465, 472, 584, 674, 836, 847, 867, 934, 946, 976, 982, 1005, 1029, 1086, 1119, 1137, 1172, 1208, 1256, 1277, 1320, 1338, 1347, 1384, 1403, 1409, 1418, 1422, 1494, 1498, 1510, 1517, 1702, 1769, 1783, 2945, 2970, 3031, 3032, 3038, 3060, 3104, 3108, 3113, 3118, 3121, 3164
Zero-point energy: 482.0 kJ/mol
Entropy at 298.15 K (vibrations below 60 cm^-1 counted as 60): 453.0 J/(mol K)
Rotational constants (GHz): 2.098, 0.650, 0.570

**CC(C)/C=C\[C@H](C=O)CC(=O)O, C9H14O3**

Vibrational wavenumbers, cm⁻¹: 32, 40, 55, 65, 78, 134, 155, 186, 229, 244, 255, 318, 341, 373, 390, 445, 532, 560, 585, 642, 675, 709, 782, 818, 871, 897, 924, 932, 955, 977, 1010, 1040, 1070, 1130, 1137, 1164, 1177, 1200, 1227, 1270, 1290, 1296, 1337, 1341, 1353, 1400, 1412, 1417, 1433, 1443, 1467, 1493, 1497, 1509, 1517, 1706, 1776, 1810, 2936, 3028, 3030, 3058, 3063, 3073, 3100, 3108, 3113, 3116, 3118, 3128, 3142, 3768
Zero-point energy: 573.6 kJ/mol
Entropy at 298.15 K (vibrations below 60 cm^-1 counted as 60): 491.4 J/(mol K)
Rotational constants (GHz): 1.012, 0.668, 0.444